Computed tautomers (isolated molecules, 298.15 K, ±0.4 kcal/mol)

{"tautomer_a": "O=C(C(O)=S)[N+](=O)[O-]", "tautomer_b": "O=C(S)C(=O)[N+](=O)[O-]", "delta_h_a_to_b_kcal_per_mol": -4.2, "delta_g_a_to_b_kcal_per_mol": -4.6}
{"tautomer_a": "O=CC(=O)C(O)=CCO", "tautomer_b": "O=CC(=O)C(=O)CCO", "delta_h_a_to_b_kcal_per_mol": -1.1, "delta_g_a_to_b_kcal_per_mol": -1.6}